Conformers of Fc1c[nH]c(COc2ccc3ccccc3c2)c1 (computed, gas phase, atoms numbered as in the SMILES, hydrogens last, from a machine-learned potential, ±0.1 kcal/mol):

conformer  shape                                                 ΔE (kcal/mol)
1          N4-C5-C6-O7 32°; C5-C6-O7-C8 74°; C6-O7-C8-C9 175°    0.00
2          N4-C5-C6-O7 43°; C5-C6-O7-C8 -178°; C6-O7-C8-C9 178°  0.53
3          N4-C5-C6-O7 30°; C5-C6-O7-C8 76°; C6-O7-C8-C9 -9°     1.47